# Isomers, computed (isolated molecules, 298.15 K)

## C8H12O2 (±0.8 kJ/mol)

| isomer | enthalpy above the lowest of these (kJ/mol) |
| --- | --- |
| C=C(/C=C/CC(C)=O)CO | 0 |
| C=C(/C=C\CC(C)=O)CO | 6 |

## C4H10ClN3 (±0.8 kJ/mol)

| isomer | enthalpy above the lowest of these (kJ/mol) |
| --- | --- |
| NN[C@@H]1C[C@H](Cl)[C@H]1N | 3 |
| NN[C@@H]1C[C@@H](Cl)[C@@H]1N | 0 |
| NN[C@@H]1C[C@H](Cl)[C@@H]1N | 7 |
| NN[C@@H]1C[C@@H](Cl)[C@H]1N | 3 |

## C14H15NO (±1.1 kJ/mol)

| isomer | enthalpy above the lowest of these (kJ/mol) |
| --- | --- |
| CC(=O)C/C=C/C=C/C=C\c1ccncc1 | 10 |
| CC(=O)C/C=C/C=C\C=C\c1ccncc1 | 6 |
| CC(=O)C/C=C/C=C/C=C/c1ccncc1 | 0 |
| CC(=O)C/C=C/C=C\C=C/c1ccncc1 | 17 |

## C13H16F5NOS2 (±1.3 kJ/mol)

| isomer | enthalpy above the lowest of these (kJ/mol) |
| --- | --- |
| CC(C)[C@@]1(C(F)F)C[C@H](CO)Sc2scnc2[C@@H]1C(F)(F)F | 4 |
| CC(C)[C@@]1(C(F)F)C[C@@H](CO)Sc2scnc2[C@@H]1C(F)(F)F | 15 |
| CC(C)[C@@]1(C(F)F)C[C@@H](CO)Sc2scnc2[C@H]1C(F)(F)F | 0 |
| CC(C)[C@@]1(C(F)F)C[C@H](CO)Sc2scnc2[C@H]1C(F)(F)F | 15 |

## C11H14F3NO3S2 (±1.3 kJ/mol)

| isomer | enthalpy above the lowest of these (kJ/mol) |
| --- | --- |
| O/N=C/[C@@H]1C[C@H]2[C@H](CS[C@@H]2OC(F)(F)F)[C@@H]2OCS[C@@H]21 | 9 |
| O/N=C\[C@@H]1C[C@@H]2[C@H](CS[C@@H]2OC(F)(F)F)[C@H]2OCS[C@H]21 | 0 |
| O/N=C\[C@@H]1C[C@@H]2[C@H](CS[C@H]2OC(F)(F)F)[C@@H]2OCS[C@@H]21 | 1 |
| O/N=C/[C@@H]1C[C@H]2[C@@H](CS[C@@H]2OC(F)(F)F)[C@H]2OCS[C@@H]21 | 39 |

## C6H8O4 (±1.9 kJ/mol)

| isomer | enthalpy above the lowest of these (kJ/mol) |
| --- | --- |
| CC(=O)[C@@H]1C(=O)OC[C@@H]1O | 72 |
| O=C(O)C[C@@H]1COC(=O)C1 | 0 |
| CC(=O)O[C@@H]1COC(=O)C1 | 30 |
| C[C@@H]1C(=O)OC[C@H]1C(=O)O | 0 |
| O=C(O)C[C@@H]1C[C@@H]1C(=O)O | 42 |
| CC(=O)O[C@@H]1C=CCOO1 | 374 |

## C7H9ClF3N (±2 kJ/mol)

| isomer | enthalpy above the lowest of these (kJ/mol) |
| --- | --- |
| C=C[C@@H](CCl)N/C=C/C(F)(F)F | 0 |
| C=C[C@@H](N/C=C\CCl)C(F)(F)F | 12 |

## C11H16O (±0.9 kJ/mol)

| isomer | enthalpy above the lowest of these (kJ/mol) |
| --- | --- |
| CC(=O)[C@@H]1C[C@H]1/C=C/C1CCC1 | 0 |
| CC(=O)[C@@H]1C[C@H]1/C=C\C1CCC1 | 7 |
| CC(=O)[C@@H]1C[C@@H]1/C=C/C1CCC1 | 3 |
| CC(=O)[C@@H]1C[C@@H]1/C=C\C1CCC1 | 9 |